Reaction enthalpies from bond strengths, computed (isolated molecules, 298.15 K, bond dissociation enthalpies in kJ/mol, ±2 kJ/mol)

CCCCCC=O + chlorine, ClCl → CCCCl + O=CCCCl: ΔH -93 kJ/mol
  broken: C-C in CCCCCC=O 372, Cl-Cl in chlorine, ClCl 242
  formed: C-Cl in CCCCl 356, C-Cl in O=CCCCl 351